Tautomers, computed (isolated molecules, 298.15 K, from a machine-learned potential, ±0.4 kcal/mol)

tautomer A       tautomer B       ΔH (A to B) (kcal/mol)  ΔG (A to B) (kcal/mol)
ON=CCc1nn[nH]n1  O=NCCc1nnn[nH]1  14.8                    15.2
ON=CCc1nn[nH]n1  O=NCCc1nn[nH]n1  14.6                    14.4
ON=CCc1nn[nH]n1  ON=CCc1nnn[nH]1  -0.8                    -0.1